**Vibrations of CC(C)/C=C/N(C)CCl, C7H14ClN (calculated, gas phase, harmonic)**

Frequencies (harmonic, cm-1): 36, 58, 104, 138, 152, 231, 241, 253, 263, 292, 361, 394, 415, 498, 512, 560, 624, 829, 858, 901, 929, 956, 964, 972, 986, 1103, 1138, 1151, 1163, 1193, 1207, 1267, 1299, 1333, 1338, 1344, 1400, 1402, 1415, 1419, 1458, 1493, 1494, 1496, 1502, 1508, 1516, 1524, 1720, 3014, 3026, 3027, 3030, 3098, 3100, 3104, 3114, 3116, 3119, 3140, 3157, 3163, 3190
Zero-point energy: 531.2 kJ/mol
Entropy at 298.15 K (vibrations below 60 cm^-1 counted as 60): 437.1 J/(mol K)
Rotational constants (GHz): 2.449, 0.578, 0.522